**Reaction enthalpies from bond strengths (computed, isolated molecules, 298.15 K, bond dissociation enthalpies in kcal/mol, from a machine-learned potential, ±0.6 kcal/mol)**

CC(=O)CNc1cccc(Br)c1 + hydrogen chloride (Cl) -> CC(=O)CCl + Nc1cccc(Br)c1; broken C-N in CC(=O)CNc1cccc(Br)c1 69.8, Cl-H in hydrogen chloride (Cl) 103.0; formed C-Cl in CC(=O)CCl 76.2, N-H in Nc1cccc(Br)c1 91.8; ΔH 172.8 - 168.0 = 4.8 kcal/mol

CC(=O)CNc1cccc(C(=O)O)c1 + ammonia (N) -> methylamine (CN) + O=CCNc1cccc(C(=O)O)c1; broken C-C in CC(=O)CNc1cccc(C(=O)O)c1 87.6, N-H in ammonia (N) 107.2; formed C-N in methylamine (CN) 84.2, C-H in O=CCNc1cccc(C(=O)O)c1 91.2; ΔH 194.8 - 175.4 = 19.4 kcal/mol

CC(=O)CNc1cccc(C(C)(C)C)c1 + hydrogen bromide (Br) -> CC(C)(C)c1cccc(Br)c1 + CC(=O)CN; broken C-N in CC(=O)CNc1cccc(C(C)(C)C)c1 101.1, Br-H in hydrogen bromide (Br) 87.2; formed C-Br in CC(C)(C)c1cccc(Br)c1 82.2, N-H in CC(=O)CN 100.3; ΔH 188.3 - 182.5 = 5.8 kcal/mol